Conformers (computed, gas phase, atoms numbered as in the SMILES, hydrogens last, from a machine-learned potential, ±0.004 eV):

CN(C)/C(=C/[SiH3])C1CC1:

conformer: shape | energy above the lowest (eV)
1: C1-N2-C4-C5 139°; N2-C4-C7-C8 -118° | 0.000
2: C1-N2-C4-C5 152°; N2-C4-C7-C8 81° | 0.051

CN(C)/C(=C\[SiH3])C1CC1:

1: C1-N2-C4-C5 -5°; N2-C4-C7-C8 98° | 0.000
2: C1-N2-C4-C5 133°; N2-C4-C7-C8 99° | 0.039
3: C1-N2-C4-C5 22°; N2-C4-C7-C8 139° | 0.074

CN(C)/C(=C/c1ccc(C#N)cc1)C1CC1:

1: C1-N2-C4-C5 -3°; C4-C5-C6-C7 -34°; N2-C4-C14-C15 51° | 0.000
2: C1-N2-C4-C5 -148°; C4-C5-C6-C7 35°; N2-C4-C14-C15 -149° | 0.024

CN(C)/C(=C\c1ccc(C#N)cc1)C1CC1:

1: C1-N2-C4-C5 168°; C4-C5-C6-C7 163°; N2-C4-C14-C15 161° | 0.000
2: C1-N2-C4-C5 -150°; C4-C5-C6-C7 -152°; N2-C4-C14-C15 -167° | 0.013
3: C1-N2-C4-C5 -164°; C4-C5-C6-C7 -166°; N2-C4-C14-C15 74° | 0.046
4: C1-N2-C4-C5 -44°; C4-C5-C6-C7 158°; N2-C4-C14-C15 -140° | 0.056

CN(C)/C=C(/C#N)C1CC1:

1: C1-N2-C4-C5 0°; C4-C5-C8-C9 64° | 0.000
2: C1-N2-C4-C5 23°; C4-C5-C8-C9 71° | 0.003
3: C1-N2-C4-C5 -152°; C4-C5-C8-C9 -79° | 0.279

CN(C)/C=C(/C1CC1)C(C)(C)C:

1: C1-N2-C4-C5 121°; C4-C5-C6-C7 98°; C4-C5-C9-C10 56° | 0.000
2: C1-N2-C4-C5 84°; C4-C5-C6-C7 100°; C4-C5-C9-C10 141° | 0.080